# Conformers (computed, isolated molecules, atoms numbered as in the SMILES, hydrogens last, ±0.4 kJ/mol)

## C=C[C@@H](OC(=O)CBr)c1ccc(Cl)cc1

| conformer | shape | energy above the lowest (kJ/mol) |
| --- | --- | --- |
| 1 | C1-C2-C3-O4 3°; C2-C3-O4-C5 -152°; C3-O4-C5-O6 0°; O4-C5-C7-Br8 -71°; C2-C3-C9-C10 135° | 0.0 |
| 2 | C1-C2-C3-O4 -1°; C2-C3-O4-C5 -160°; C3-O4-C5-O6 8°; O4-C5-C7-Br8 78°; C2-C3-C9-C10 130° | 0.0 |
| 3 | C1-C2-C3-O4 -1°; C2-C3-O4-C5 -162°; C3-O4-C5-O6 8°; O4-C5-C7-Br8 75°; C2-C3-C9-C10 124° | 0.2 |
| 4 | C1-C2-C3-O4 -131°; C2-C3-O4-C5 -159°; C3-O4-C5-O6 7°; O4-C5-C7-Br8 81°; C2-C3-C9-C10 106° | 0.2 |
| 5 | C1-C2-C3-O4 115°; C2-C3-O4-C5 -83°; C3-O4-C5-O6 -7°; O4-C5-C7-Br8 -80°; C2-C3-C9-C10 96° | 2.7 |

## OCC[SiH2]OC[C@@H]1CO1

| conformer | shape | energy above the lowest (kJ/mol) |
| --- | --- | --- |
| 1 | H10-O1-C2-C3 98°; O1-C2-C3-Si4 -81°; C2-C3-Si4-O5 41°; C3-Si4-O5-C6 56°; Si4-O5-C6-C7 -151°; hydrogen bond O1-H···O9 1.92 Å | 0.0 |
| 2 | H10-O1-C2-C3 -95°; O1-C2-C3-Si4 73°; C2-C3-Si4-O5 -76°; C3-Si4-O5-C6 116°; Si4-O5-C6-C7 -91°; hydrogen bond O1-H···O9 1.90 Å | 3.5 |
| 3 | H10-O1-C2-C3 -54°; O1-C2-C3-Si4 70°; C2-C3-Si4-O5 -43°; C3-Si4-O5-C6 178°; Si4-O5-C6-C7 -173°; hydrogen bond O1-H···O5 2.02 Å | 5.9 |
| 4 | H10-O1-C2-C3 -57°; O1-C2-C3-Si4 69°; C2-C3-Si4-O5 -45°; C3-Si4-O5-C6 179°; Si4-O5-C6-C7 -176°; hydrogen bond O1-H···O5 2.07 Å | 5.9 |
| 5 | H10-O1-C2-C3 180°; O1-C2-C3-Si4 178°; C2-C3-Si4-O5 56°; C3-Si4-O5-C6 89°; Si4-O5-C6-C7 -78° | 7.9 |